Calculated effects of one substituent (gas phase, 298.15 K, ±0.02 eV)

**Bond dissociation enthalpy**

substituent: molecule, product, bond dissociation enthalpy (eV)
- silyl: C=C(C)C(O)(C#N)C[SiH3], C=C(C)[C](C#N)C[SiH3] + [OH], 3.173
- H: C=C(C)C(C)(O)C#N, C=C(C)[C](C)C#N + [OH], 3.222
- ethyl: C=C(C)C(O)(C#N)CCC, C=C(C)[C](C#N)CCC + [OH], 3.245
- hydroxy: C=C(C)C(O)(C#N)CO, C=C(C)[C](C#N)CO + [OH], 3.373
- amino: C=C(C)C(O)(C#N)CN, C=C(C)[C](C#N)CN + [OH], 3.402

- methoxycarbonyl: COC(=O)c1ncccc1F, COC(=O)c1nc[c]cc1F + [H], 4.912
- ethyl: CCc1ncccc1F, CCc1nc[c]cc1F + [H], 4.915
- methyl: Cc1ncccc1F, Cc1nc[c]cc1F + [H], 4.917
- bromo: Fc1cccnc1Br, Fc1c[c]cnc1Br + [H], 4.946
- dimethylamino: CN(C)c1ncccc1F, CN(C)c1nc[c]cc1F + [H], 4.953

**Deprotonation enthalpy**

substituent: molecule, product, deprotonation enthalpy (eV)
- carboxymethyl: O=C(O)Cc1ccc([N+](=O)[O-])[nH]1, O=C(O)Cc1ccc([N+](=O)[O-])[n-]1, 13.906
- dihydroxyboryl: O=[N+]([O-])c1ccc(B(O)O)[nH]1, O=[N+]([O-])c1ccc(B(O)O)[n-]1, 14.296
- methylthio: CSc1ccc([N+](=O)[O-])[nH]1, CSc1ccc([N+](=O)[O-])[n-]1, 14.346
- oxiranyl: O=[N+]([O-])c1ccc(C2CO2)[nH]1, O=[N+]([O-])c1ccc(C2CO2)[n-]1, 14.401
- amino: Nc1ccc([N+](=O)[O-])[nH]1, Nc1ccc([N+](=O)[O-])[n-]1, 14.520